Computed positions (Å) and forces (eV/Å, ±0.009), distorted molecules. Atoms in the order of the SMILES, hydrogens last

## CC(=O)CC=C=CCc1ccco1

Energy above the relaxed shape: 6.36 eV

25
positions, forces
C -1.93 0.79 -2.46 -1.28 12.95 -7.99
C -1.95 -0.12 -1.54 5.99 -8.06 0.87
O -2.85 -0.45 -0.92 -6.34 -1.39 4.88
C -0.68 -1.10 -1.57 -3.47 -3.16 -1.28
C -0.55 -1.93 -0.29 4.08 1.40 0.49
C 0.70 -1.96 0.29 -2.81 1.14 -0.34
C 1.85 -1.72 0.91 -1.32 -8.57 -6.44
C 2.26 -0.70 1.67 3.23 3.32 6.78
C 1.32 0.45 1.72 8.00 -2.92 -5.16
C 0.43 0.95 2.43 -4.72 0.54 5.17
C -0.08 1.97 1.66 -8.60 4.56 5.87
C 0.54 2.04 0.57 -2.45 5.14 -3.25
O 1.47 1.26 0.58 6.42 -6.63 -1.28
H -1.19 1.72 -2.08 -1.73 -2.30 -0.96
H -1.71 0.74 -3.59 0.47 -1.16 1.99
H -3.03 1.36 -2.62 2.59 -1.41 1.02
H -0.94 -1.97 -2.53 0.65 2.87 2.47
H 0.06 -0.45 -1.89 2.30 0.27 -0.19
H -1.38 -2.35 0.24 -0.33 -0.05 -0.27
H 2.54 -2.67 0.67 -0.83 2.29 0.90
H 2.33 -1.24 2.74 -0.06 1.75 -1.61
H 3.36 -0.42 1.49 -1.64 -0.03 0.04
H 0.07 0.50 3.32 -0.26 0.22 0.44
H -0.98 2.65 2.02 2.03 -1.63 -1.04
H 0.40 2.71 -0.22 0.06 0.85 -1.13

## COCc1ccc(CC(C)=O)s1

Energy above the relaxed shape: 0.60 eV

24
positions, forces
C -0.06 -4.02 0.11 4.37 7.94 4.67
O 0.84 -3.36 -0.82 -0.62 -0.98 -0.49
C 1.62 -2.29 -0.31 -0.41 -0.31 0.38
C 0.80 -1.10 0.10 0.00 -0.02 0.02
C 0.74 -0.50 1.32 -0.02 0.00 0.00
C -0.16 0.60 1.36 0.00 0.00 0.01
C -0.78 0.82 0.16 0.00 0.03 0.01
C -1.75 1.90 -0.20 0.01 -0.02 -0.01
C -1.16 2.97 -1.11 0.00 0.00 -0.02
C 0.20 3.52 -0.74 0.01 0.02 0.02
O -1.77 3.36 -2.08 -0.01 0.00 0.00
S -0.26 -0.33 -1.02 0.00 -0.01 -0.01
H -0.49 -4.77 -0.29 -2.71 -4.90 -2.87
H -0.76 -3.20 0.50 0.31 -1.34 -0.61
H 0.57 -4.25 1.03 -0.93 -0.36 -1.07
H 2.30 -2.03 -1.11 -0.03 -0.06 -0.04
H 2.20 -2.61 0.56 0.01 0.02 0.02
H 1.32 -0.85 2.17 0.00 0.00 -0.01
H -0.34 1.21 2.23 0.00 0.00 0.00
H -2.06 2.40 0.72 -0.01 0.01 0.02
H -2.64 1.51 -0.69 -0.01 0.00 0.00
H 0.23 3.78 0.32 0.00 0.00 -0.01
H 0.95 2.75 -0.90 0.01 -0.01 0.00
H 0.42 4.39 -1.35 -0.01 -0.02 0.00

## C=NC(=O)CSC

Energy above the relaxed shape: 10.56 eV

14
positions, forces
C -2.43 -0.09 -0.17 -5.38 10.25 9.55
N -1.66 0.89 0.42 -7.31 -1.07 -3.20
C -0.55 1.23 -0.12 4.96 -4.60 1.95
O 0.03 1.33 -1.19 -1.29 1.41 0.05
C 0.24 0.50 1.21 6.01 4.17 -4.16
S 0.85 -1.10 0.90 -5.92 -1.00 10.18
C 1.45 -1.20 -0.49 14.10 -12.22 9.23
H -3.60 0.01 0.06 3.07 -1.04 -0.15
H -2.03 -0.63 -0.78 4.44 -6.66 -7.58
H 1.57 1.18 0.95 -2.89 -1.11 0.72
H -0.03 1.03 2.07 -0.38 -0.67 1.63
H 2.70 -0.62 -0.46 -2.21 -1.00 0.18
H 1.31 -0.75 -1.16 -5.24 10.30 -17.81
H 1.95 -2.36 -0.52 -1.96 3.23 -0.60

## CC(=O)C/C=C(/C1CC1)P(C)C

Energy above the relaxed shape: 1.81 eV

29
positions, forces
C 1.17 -0.96 -3.84 -5.18 0.71 -3.42
C 0.49 -0.44 -2.62 2.99 1.79 0.64
O -0.66 -0.31 -2.38 -2.65 -0.75 -0.55
C 1.47 0.17 -1.65 1.75 1.38 -1.18
C 0.85 0.99 -0.60 0.56 1.36 0.36
C 0.39 0.49 0.53 -0.98 -1.20 2.08
C -0.23 1.38 1.62 -0.75 -2.30 -1.80
C -0.80 2.66 1.21 -0.37 1.06 4.06
C -1.79 1.55 1.49 2.58 1.82 5.48
P 0.36 -1.40 0.79 0.58 1.64 -0.56
C 0.56 -1.45 2.57 3.30 -2.57 2.53
C -1.41 -1.73 0.65 -0.11 -0.29 -0.24
H 1.48 -0.17 -4.54 0.23 0.13 0.72
H 0.35 -1.47 -4.47 1.21 0.46 1.00
H 1.89 -1.63 -3.69 2.87 -2.25 0.86
H 2.23 0.85 -2.18 -1.09 -0.93 0.14
H 2.11 -0.61 -1.29 0.15 -0.54 0.54
H 0.87 2.10 -0.66 -0.03 -0.89 -0.39
H 0.13 1.14 2.62 -0.11 0.61 -0.28
H -0.69 3.05 0.26 0.16 0.42 -1.67
H -0.68 3.42 2.03 -0.35 -0.45 -1.08
H -2.36 1.51 2.50 1.00 0.41 -1.84
H -2.29 1.21 0.72 -2.02 -1.96 -3.64
H 1.65 -1.13 2.92 -2.32 -0.09 -0.92
H -0.20 -1.04 3.21 -0.29 0.49 0.03
H 0.66 -2.58 2.93 -0.56 1.94 -0.98
H -2.02 -1.24 1.39 -0.22 0.79 -0.10
H -1.68 -1.56 -0.40 -0.28 -0.03 0.53
H -1.52 -2.77 0.92 -0.05 -0.77 -0.34

## O=C(/C=C/[C@@H](O)F)C1CC1

Energy above the relaxed shape: 0.20 eV

19
positions, forces
O -1.28 0.60 -1.19 -0.24 -0.23 -0.22
C -0.63 0.40 -0.19 0.51 0.56 -0.30
C 0.63 -0.39 -0.21 0.45 -0.79 -0.26
C 1.01 -1.08 -1.31 -1.77 1.39 0.54
C 2.19 -1.89 -1.42 1.69 0.50 0.20
O 2.77 -2.02 -0.15 0.95 -0.75 -1.23
F 1.87 -3.13 -1.92 0.00 -0.28 -0.07
C -1.00 1.03 1.09 -0.05 0.02 1.01
C -1.73 2.37 1.04 0.55 -0.11 0.56
C -2.49 1.16 1.38 -0.36 -0.80 -1.48
H 1.24 -0.44 0.68 -0.14 0.07 -0.08
H 0.38 -1.01 -2.18 -0.19 -0.05 -0.27
H 2.92 -1.43 -2.16 -0.60 -0.58 0.70
H 3.62 -2.46 -0.34 -0.50 0.31 0.63
H -0.34 0.85 1.95 -0.34 0.07 -0.53
H -1.84 2.75 0.06 -0.16 0.35 -0.71
H -1.48 3.08 1.82 -0.05 -0.11 -0.09
H -2.77 0.98 2.39 -0.33 -0.07 0.81
H -3.14 0.72 0.60 0.60 0.50 0.79

## CC#C/C=C/C=C/C=C\Br

Energy above the relaxed shape: 0.28 eV

19
positions, forces
C -3.26 -0.74 3.82 0.01 0.01 0.00
C -2.08 -0.54 2.98 0.04 0.01 -0.02
C -1.11 -0.37 2.27 -0.02 -0.01 0.03
C 0.05 -0.17 1.48 -0.02 -0.01 0.09
C 0.01 -0.02 0.14 0.11 0.00 0.07
C 1.20 0.19 -0.66 -1.06 0.10 -1.79
C 1.09 0.34 -2.04 5.63 0.15 3.66
C 2.36 0.55 -2.79 -1.41 -0.13 -0.10
C 2.41 0.70 -4.12 0.19 0.02 -0.03
Br 0.91 0.67 -5.24 0.00 0.00 -0.01
H -4.17 -0.52 3.26 -0.01 0.00 0.00
H -3.31 -1.78 4.16 0.00 -0.01 0.00
H -3.22 -0.10 4.69 0.00 0.00 0.00
H 1.00 -0.13 1.99 -0.01 0.00 -0.01
H -0.94 -0.05 -0.38 0.00 0.00 0.01
H 2.15 0.22 -0.14 0.01 0.03 -0.25
H 0.22 0.30 -2.52 -3.26 -0.12 -1.75
H 3.30 0.59 -2.26 -0.19 -0.04 0.14
H 3.34 0.85 -4.66 0.01 0.00 -0.03